Proton affinities, calculated (gas phase, 298.15 K, machine-learned potential, ±2 kJ/mol):

COc1cnsn1

ion formed	atom	proton affinity (kJ/mol)
COc1c[nH+]sn1	N	841.5
COc1cns[nH+]1	N	841.2
C[OH+]c1cnsn1	O	715.0

Sc1cccc(Br)n1

ion formed	atom	proton affinity (kJ/mol)
Sc1cccc(Br)[nH+]1	N	897.8
[SH2+]c1cccc(Br)n1	S	766.8

CC(=O)CN1CCN=N1

ion formed	atom	proton affinity (kJ/mol)
CC(=[OH+])CN1CCN=N1	O	864.5

CC(=O)Cc1cncs1

ion formed	atom	proton affinity (kJ/mol)
CC(=O)Cc1c[nH+]cs1	N	936.1
CC(=[OH+])Cc1cncs1	O	828.0